A distorted molecule: computed positions (Å), displacements from the relaxed shape (Å), forces (kcal/mol/Å, ±0.2) and work on the way back, half of force times distance (kcal/mol); atoms in the order of the SMILES, hydrogens last

C=CO[C@@H](/C=C\C(=O)O)CCl

C1: at (0.318, -1.085, 2.424); moved by (0.000, 0.000, 0.000); force (-139.8, 63.8, 67.6); work (0.0)
C2: at (1.169, -1.389, 1.584); moved by (-0.168, 0.109, -0.084); force (248.8, -143.5, 28.0); work (29.9)
O3: at (1.509, -1.331, 0.332); moved by (0.000, 0.000, 0.000); force (-33.9, 28.2, -43.3); work (0.0)
C4: at (0.481, -0.628, -0.351); moved by (0.000, 0.000, 0.000); force (-2.2, 7.4, -30.0); work (0.0)
C5: at (0.540, 0.834, -0.005); moved by (0.000, 0.000, 0.000); force (0.4, 0.0, -0.5); work (0.0)
C6: at (-0.436, 1.737, -0.144); moved by (0.000, 0.000, 0.000); force (-0.5, 0.0, -0.2); work (0.0)
C7: at (-1.779, 1.410, -0.651); moved by (0.000, 0.000, 0.000); force (-0.8, 0.3, -0.2); work (0.0)
O8: at (-2.147, 0.337, -1.069); moved by (0.000, 0.000, 0.000); force (0.7, 0.1, 0.3); work (0.0)
O9: at (-2.595, 2.481, -0.599); moved by (0.000, 0.000, 0.000); force (-0.1, -0.6, 0.0); work (0.0)
C10: at (0.686, -0.883, -1.831); moved by (0.000, 0.000, 0.000); force (-2.4, 1.5, -1.1); work (0.0)
Cl11: at (2.184, -0.135, -2.445); moved by (0.000, 0.000, 0.000); force (-0.2, -0.1, 0.5); work (0.0)
H12: at (-0.526, -0.533, 2.046); moved by (0.000, 0.000, 0.000); force (-14.0, 5.5, 10.8); work (0.0)
H13: at (0.342, -1.317, 3.476); moved by (0.000, 0.000, 0.000); force (6.6, -2.5, -5.2); work (0.0)
H14: at (2.173, -2.042, 2.083); moved by (0.000, 0.000, 0.000); force (-63.8, 40.4, -25.7); work (0.0)
H15: at (-0.492, -1.050, -0.094); moved by (0.000, 0.000, 0.000); force (0.0, -0.6, -0.1); work (0.0)
H16: at (1.497, 1.164, 0.379); moved by (0.000, 0.000, 0.000); force (0.3, 0.2, -0.1); work (0.0)
H17: at (-0.267, 2.767, 0.129); moved by (0.000, 0.000, 0.000); force (0.2, 0.0, 0.0); work (0.0)
H18: at (-3.448, 2.190, -0.948); moved by (0.000, 0.000, 0.000); force (0.6, 0.1, 0.2); work (0.0)
H19: at (-0.146, -0.468, -2.389); moved by (0.000, 0.000, 0.000); force (0.2, -0.2, -0.9); work (0.0)
H20: at (0.766, -1.951, -2.008); moved by (0.000, 0.000, 0.000); force (-0.2, 0.0, -0.1); work (0.0)

Sum of the work: 29.9 kcal/mol. Energy above the relaxed shape: 33.0 kcal/mol